**Tautomeric equilibria, calculated (isolated molecules, 298.15 K, from a machine-learned potential, ±0.02 eV)**

tautomer A,tautomer B,ΔH (A to B) (eV),ΔG (A to B) (eV)
COC(=O)c1c[nH]c(C2CC2)n1,COC(=O)C1C=NC(C2CC2)=N1,0.856,0.852
COC(=O)c1c[nH]c(C2CC2)n1,COC(O)=C1C=NC(C2CC2)=N1,1.004,1.014
COC(=O)c1c[nH]c(C2CC2)n1,COC(=O)c1cnc(C2CC2)[nH]1,-0.135,-0.129
COC(=O)c1c[nH]c(C=O)n1,COC(=O)C1C=NC(C=O)=N1,1.229,1.210
COC(=O)c1c[nH]c(C=O)n1,COC(=O)C1=NC(=CO)N=C1,0.749,0.755
COC(=O)c1c[nH]c(C=O)n1,COC(=O)C1=NC(C=O)N=C1,1.193,1.165
COC(=O)c1c[nH]c(C=O)n1,COC(=O)c1cnc(C=O)[nH]1,-0.068,-0.068
COC(=O)c1c[nH]c(CN)n1,COC(=O)c1cnc(CN)[nH]1,-0.102,-0.105
COC(=O)c1c[nH]c(CN)n1,COC(=O)C1C=NC(CN)=N1,0.944,0.935
COC(=O)c1c[nH]c(CN)n1,COC(O)=C1C=NC(CN)=N1,1.069,1.071
COC(=O)c1c[nH]c(CO)n1,COC(=O)C1C=NC(CO)=N1,0.842,0.840
COC(=O)c1c[nH]c(CO)n1,COC(=O)c1cnc(CO)[nH]1,-0.109,-0.122
COC(=O)c1c[nH]c(CO)n1,COC(O)=C1C=NC(CO)=N1,0.984,1.000
COC(=O)c1c[nH]c(Cc2ccccc2)n1,COC(O)=c1cnc(=Cc2ccccc2)[nH]1,1.841,1.852
COC(=O)c1c[nH]c(Cc2ccccc2)n1,COC(=O)C1C=NC(Cc2ccccc2)=N1,0.888,0.885
COC(=O)c1c[nH]c(Cc2ccccc2)n1,COC(=O)C1C=NC(=Cc2ccccc2)N1,0.972,0.980
COC(=O)c1c[nH]c(Cc2ccccc2)n1,COC(=O)C1=CNC(=Cc2ccccc2)N1,0.850,0.834
COC(=O)c1c[nH]c(F)n1,COC(=O)c1cnc(F)[nH]1,-0.126,-0.125
COC(=O)c1c[nH]c(F)n1,COC(=O)C1C=NC(F)=N1,0.709,0.703
COC(=O)c1c[nH]c(F)n1,COC(O)=C1C=NC(F)=N1,0.807,0.819
COC(=O)c1c[nH]c(N(C)C)n1,COC(O)=C1C=NC(N(C)C)=N1,0.794,0.829
COC(=O)c1c[nH]c(N(C)C)n1,COC(=O)C1C=NC(N(C)C)=N1,0.536,0.523
COC(=O)c1c[nH]c(N(C)C)n1,COC(=O)c1cnc(N(C)C)[nH]1,-0.175,-0.179
COC(=O)c1c[nH]c(N)n1,COC(O)=C1C=NC(=N)N1,1.534,1.527
COC(=O)c1c[nH]c(N)n1,COC(=O)c1c[nH]c(=N)[nH]1,0.317,0.311
COC(=O)c1c[nH]c(N)n1,COC(=O)c1cnc(N)[nH]1,-0.157,-0.153
COC(=O)c1c[nH]c(N)n1,COC(O)=C1C=NC(N)=N1,0.815,0.863
COC(=O)c1c[nH]c(OC(C)=O)n1,COC(=O)C1C=NC(OC(C)=O)=N1,0.880,0.864
COC(=O)c1c[nH]c(OC(C)=O)n1,COC(O)=C1C=NC(OC(C)=O)=N1,0.990,0.986
COC(=O)c1c[nH]c(OC(C)=O)n1,C=C(O)Oc1nc(C(=O)OC)c[nH]1,0.976,1.001
COC(=O)c1c[nH]c(OC(C)=O)n1,COC(=O)c1cnc(OC(C)=O)[nH]1,-0.102,-0.103
COC(=O)c1c[nH]c(S(C)(=O)=O)n1,COC(O)=C1C=NC(S(C)(=O)=O)=N1,1.045,1.056
COC(=O)c1c[nH]c(S(C)(=O)=O)n1,COC(=O)c1cnc(S(C)(=O)=O)[nH]1,-0.068,-0.067
COC(=O)c1c[nH]c(S(C)(=O)=O)n1,COC(=O)C1C=NC(S(C)(=O)=O)=N1,1.092,1.084
COC(=O)c1c[nH]c(S)n1,COC(O)=C1C=NC(=S)N1,1.267,1.283
COC(=O)c1c[nH]c(S)n1,COC(=O)c1cnc(S)[nH]1,-0.132,-0.120
COC(=O)c1c[nH]c(S)n1,COC(=O)C1C=NC(S)=N1,0.789,0.813
COC(=O)c1c[nH]c(S)n1,COC(O)=C1C=NC(S)=N1,0.880,0.913
COC(=O)c1c[nH]c(SC)n1,COC(=O)C1C=NC(SC)=N1,0.761,0.767
COC(=O)c1c[nH]c(SC)n1,COC(=O)c1cnc(SC)[nH]1,-0.119,-0.116
COC(=O)c1c[nH]c(SC)n1,COC(O)=C1C=NC(SC)=N1,0.939,0.956